Distorted molecules: calculated positions (Å), relaxed positions (Å), forces (eV/Å, ±0.009) and work on the way back, half of force times distance (eV); atoms in the order of the SMILES, hydrogens last

**FCc1cc(-c2ccc(F)cc2)no1**

atom x y z x0 y0 z0 Fx Fy Fz work
F1 -0.099 -0.808 -4.514 -0.112 -0.822 -4.492 0.394 -0.119 -0.025 -0.002
C2 1.152 -0.976 -3.911 1.128 -0.952 -3.908 -0.299 1.716 -0.978 0.023
C3 0.961 -0.641 -2.476 1.010 -0.658 -2.455 5.911 -1.233 -1.831 0.136
C4 -0.006 -0.335 -1.723 -0.027 -0.304 -1.667 -4.267 1.654 4.861 0.207
C5 0.537 -0.236 -0.324 0.567 -0.183 -0.374 3.103 -0.478 -4.989 0.159
C6 -0.061 0.243 0.821 -0.077 0.181 0.894 0.759 0.020 5.331 0.188
C7 0.673 0.265 2.074 0.671 0.250 2.073 0.699 -0.475 -1.619 0.004
C8 0.090 0.511 3.307 0.067 0.594 3.272 2.348 0.331 -0.936 0.003
C9 -1.161 0.884 3.343 -1.291 0.868 3.278 -8.252 0.628 -3.693 0.651
F10 -1.896 1.190 4.407 -1.879 1.202 4.436 0.857 0.222 1.639 0.032
C11 -2.092 0.866 2.165 -2.061 0.809 2.133 7.301 -1.526 -1.061 0.174
C12 -1.384 0.499 0.932 -1.442 0.462 0.937 -5.163 0.599 -0.194 0.138
N13 1.854 -0.447 -0.381 1.851 -0.447 -0.412 -0.937 -0.103 -0.687 0.012
O14 2.177 -0.713 -1.735 2.140 -0.752 -1.741 -1.917 -0.042 0.155 0.036
H15 1.448 -1.992 -4.053 1.484 -1.969 -4.068 0.229 -0.685 0.040 -0.004
H16 1.886 -0.300 -4.464 1.814 -0.254 -4.389 -0.898 -0.785 0.996 0.052
H17 -1.042 -0.073 -1.912 -1.047 -0.153 -1.967 0.384 -0.427 -0.446 0.028
H18 1.744 0.035 2.035 1.729 0.032 2.041 -0.515 0.114 0.011 0.004
H19 0.634 0.689 4.180 0.628 0.653 4.193 1.162 -0.375 1.176 0.011
H20 -3.109 1.010 2.145 -3.116 1.030 2.182 -1.963 0.456 0.472 0.020
H21 -2.035 0.337 -0.018 -2.034 0.414 0.035 1.065 0.509 1.776 0.067

Sum of the work: 1.938 eV. Energy above the relaxed shape: 1.978 eV

**FC(F)(F)c1ccc([C@H]2C=CC2)cc1**

atom x y z x0 y0 z0 Fx Fy Fz work
F1 -0.044 -3.818 -1.992 -0.063 -3.837 -2.081 0.134 -0.819 -0.505 0.029
C2 -0.558 -2.764 -2.579 -0.547 -2.698 -2.592 1.239 4.421 0.289 0.151
F3 -1.824 -2.923 -2.819 -1.854 -2.904 -2.813 -1.661 -1.100 -0.042 0.014
F4 -0.003 -2.479 -3.775 0.025 -2.523 -3.786 0.538 -1.227 -0.174 0.035
C5 -0.342 -1.501 -1.708 -0.317 -1.537 -1.675 -1.582 -3.747 3.393 0.104
C6 -0.639 -1.717 -0.298 -0.557 -1.694 -0.311 2.742 6.107 -2.487 0.199
C7 -0.351 -0.603 0.563 -0.384 -0.619 0.547 0.396 -1.558 -5.398 0.049
C8 0.154 0.607 0.064 0.033 0.623 0.062 -1.884 -0.166 -0.479 0.113
C9 0.244 1.752 0.983 0.259 1.773 0.998 0.970 0.272 1.744 0.023
C10 -0.734 1.898 2.194 -0.710 1.952 2.154 -1.250 0.343 -4.642 0.087
C11 0.166 1.785 3.066 0.223 1.791 3.100 4.822 -0.786 6.413 0.244
C12 1.351 1.541 2.150 1.347 1.561 2.115 -0.714 -0.598 -0.591 0.006
C13 0.268 0.766 -1.319 0.264 0.763 -1.305 0.311 0.711 2.084 0.013
C14 0.045 -0.294 -2.131 0.090 -0.309 -2.175 1.018 0.515 -3.289 0.091
H15 -0.845 -2.629 0.035 -0.875 -2.653 0.072 -1.200 -3.476 1.487 0.087
H16 -0.575 -0.732 1.512 -0.573 -0.741 1.606 -0.763 -0.283 4.586 0.216
H17 0.436 2.697 0.488 0.427 2.686 0.425 -0.143 0.085 -0.299 0.010
H18 -1.726 2.181 2.184 -1.773 2.147 2.172 -1.972 0.247 0.129 0.041
H19 0.246 1.829 4.238 0.200 1.826 4.180 -0.637 0.032 -2.384 0.084
H20 2.130 2.309 2.163 2.150 2.299 2.117 -0.006 -0.339 0.053 0.000
H21 1.749 0.487 2.128 1.776 0.559 2.116 -0.182 1.191 0.182 0.039
H22 0.542 1.730 -1.697 0.585 1.720 -1.695 0.175 0.229 -0.296 0.002
H23 0.300 -0.172 -3.188 0.276 -0.189 -3.232 -0.351 -0.051 0.222 0.000

Sum of the work: 1.639 eV. Energy above the relaxed shape: 1.622 eV

**O=C1N[C@H](c2ccc(C(F)(F)F)cc2)[C@H]1Br**

atom x y z x0 y0 z0 Fx Fy Fz work
O1 4.014 1.584 1.902 3.989 1.582 1.959 4.044 0.834 3.822 0.058
C2 3.207 1.253 1.176 3.171 1.287 1.138 -4.754 -0.368 -4.916 0.173
N3 2.147 2.002 0.595 2.098 1.942 0.591 0.506 -2.907 -0.803 0.076
C4 1.785 0.868 -0.390 1.753 0.911 -0.388 -0.235 2.050 1.351 0.049
C5 0.399 0.400 -0.278 0.362 0.355 -0.309 -1.220 -1.090 -0.023 0.047
C6 -0.367 0.262 0.878 -0.332 0.323 0.899 1.982 2.666 2.948 0.147
C7 -1.631 -0.244 0.959 -1.596 -0.245 0.967 2.609 0.766 1.771 0.052
C8 -2.077 -0.810 -0.135 -2.172 -0.783 -0.178 -6.389 -2.408 -3.415 0.344
C9 -3.548 -1.443 -0.035 -3.521 -1.438 -0.101 2.563 -0.476 -2.762 0.125
F10 -4.286 -0.944 0.897 -4.266 -0.931 0.885 -0.824 0.540 0.751 -0.009
F11 -3.409 -2.763 0.174 -3.413 -2.755 0.128 -0.384 0.050 0.140 -0.002
F12 -4.197 -1.324 -1.263 -4.208 -1.298 -1.237 0.479 0.018 1.666 0.019
C13 -1.556 -0.758 -1.396 -1.490 -0.757 -1.389 5.099 2.054 1.638 0.175
C14 -0.173 -0.121 -1.389 -0.227 -0.185 -1.451 -3.944 -2.223 -2.583 0.258
C15 2.828 -0.045 0.207 2.875 0.050 0.268 3.550 7.090 -2.184 0.354
Br16 4.344 -0.473 -0.904 4.314 -0.487 -0.877 -0.491 -0.245 0.241 0.012
H17 1.737 2.916 0.753 1.796 2.898 0.685 0.265 -0.256 0.003 0.010
H18 1.987 1.163 -1.400 2.007 1.187 -1.412 0.241 0.062 -0.530 0.006
H19 0.044 0.764 1.803 0.116 0.750 1.785 -0.344 -0.748 -0.958 0.001
H20 -2.136 -0.330 1.876 -2.136 -0.262 1.902 -0.536 0.170 0.921 0.018
H21 -1.958 -1.202 -2.261 -1.947 -1.169 -2.277 -0.456 -0.270 -0.695 -0.001
H22 0.287 -0.140 -2.366 0.304 -0.154 -2.393 0.413 0.286 0.050 0.001
H23 2.514 -0.722 0.794 2.523 -0.824 0.807 -2.173 -5.600 3.563 0.299

Sum of the work: 2.212 eV. Energy above the relaxed shape: 2.256 eV

**CC(C)(C)c1cccc(-c2ccc(F)cc2)c1**

atom x y z x0 y0 z0 Fx Fy Fz work
C1 1.468 3.107 1.947 1.444 3.146 1.894 -2.151 4.772 -7.694 0.323
C2 1.318 2.119 0.673 1.309 2.178 0.722 0.644 2.064 3.319 0.139
C3 2.686 1.510 0.440 2.690 1.579 0.428 0.750 1.621 -2.524 0.073
C4 0.868 2.969 -0.440 0.831 2.970 -0.500 -0.548 1.352 -2.566 0.088
C5 0.330 1.068 0.992 0.325 1.050 1.018 -1.315 -0.137 1.860 0.029
C6 -0.361 0.945 2.309 -0.311 0.908 2.250 1.129 -1.780 -3.751 0.172
C7 -1.148 -0.143 2.569 -1.189 -0.150 2.479 -0.717 -0.415 -2.759 0.140
C8 -1.440 -1.040 1.442 -1.449 -1.080 1.486 -0.127 -0.002 2.486 0.055
C9 -0.809 -0.954 0.221 -0.826 -0.960 0.241 0.472 2.182 0.818 -0.002
C10 -1.098 -1.924 -0.815 -1.090 -1.940 -0.835 0.161 0.346 -0.808 0.006
C11 -1.226 -1.522 -2.142 -1.213 -1.527 -2.165 -0.639 -0.654 -1.917 0.020
C12 -1.502 -2.436 -3.222 -1.454 -2.441 -3.183 0.830 0.736 3.791 0.092
C13 -1.596 -3.774 -2.868 -1.573 -3.779 -2.856 0.482 2.446 0.684 0.004
F14 -1.762 -4.630 -3.809 -1.806 -4.669 -3.834 -0.509 -2.134 -1.954 0.077
C15 -1.463 -4.189 -1.577 -1.462 -4.230 -1.554 -0.057 -0.297 1.579 0.024
C16 -1.224 -3.259 -0.533 -1.220 -3.303 -0.549 -0.273 -2.058 -0.703 0.050
C17 0.090 0.195 -0.012 0.051 0.101 0.029 -2.093 -3.636 0.633 0.225
H18 1.763 2.602 2.689 1.829 2.649 2.785 2.324 -3.440 5.994 0.284
H19 0.518 3.671 2.106 0.489 3.610 2.142 0.464 -0.841 0.175 0.022
H20 2.166 3.965 1.647 2.142 3.939 1.627 -0.482 -1.470 0.551 0.019
H21 3.066 0.992 1.281 3.053 1.011 1.285 0.307 -0.506 0.827 -0.005
H22 2.691 0.841 -0.461 2.660 0.912 -0.432 -0.002 0.462 0.848 0.029
H23 3.369 2.394 0.181 3.405 2.375 0.215 -0.583 -1.341 0.434 0.010
H24 0.802 2.405 -1.361 0.762 2.339 -1.385 0.117 -0.514 -0.379 0.019
H25 1.580 3.787 -0.731 1.530 3.779 -0.718 -0.574 -0.488 0.738 0.021
H26 -0.172 3.373 -0.388 -0.152 3.404 -0.318 0.856 -0.083 0.651 0.030
H27 -0.120 1.626 3.023 -0.131 1.616 3.043 0.432 1.829 1.944 0.008
H28 -1.720 -0.227 3.477 -1.679 -0.238 3.440 0.123 -0.182 0.228 -0.001
H29 -2.163 -1.845 1.695 -2.150 -1.884 1.663 0.578 0.479 -0.607 0.004
H30 -1.188 -0.468 -2.384 -1.141 -0.476 -2.404 0.129 0.004 0.035 0.003
H31 -1.540 -2.099 -4.201 -1.562 -2.129 -4.212 -0.236 0.446 -1.636 0.005
H32 -1.567 -5.260 -1.388 -1.554 -5.285 -1.343 0.137 0.391 0.127 -0.001
H33 -1.109 -3.659 0.467 -1.109 -3.644 0.470 0.017 0.226 -0.030 0.002
H34 0.621 0.112 -0.936 0.551 0.170 -0.929 0.353 0.622 -0.389 0.004

Sum of the work: 1.966 eV. Energy above the relaxed shape: 1.933 eV